## Reaction thermochemistry (computed, gas phase, 298.15 K, ±3 kJ/mol)

| reaction | heat of reaction (kJ/mol) | ΔG (kJ/mol) |
| --- | --- | --- |
| COCNC(=O)NCF + chlorine, ClCl -> O=C(NCF)NCOCCl + hydrogen chloride, Cl | -130.2 | -127.4 |
| COCNC(=O)NCF + water, O -> COCN + O=C(O)NCF | 13.4 | 6.8 |
| COCNC(=O)NCF + water, O -> COCNC(=O)O + NCF | 0.2 | -5.5 |
| COCNC(=O)NCF + chlorine, ClCl -> COCNC(=O)NC(F)Cl + hydrogen chloride, Cl | -122.4 | -120.1 |
| COCNC(=O)NCOC(C)=O + water, O -> CC(=O)OCNC(=O)O + COCN | 12.9 | 5.4 |
| COCNC(=O)NCOC(C)=O + water, O -> acetic acid, CC(=O)O + COCNC(=O)NCO | 10.4 | 3.8 |
| COCNC(=O)NCOC(C)=O + chlorine, ClCl -> COCNC(=O)NC(Cl)OC(C)=O + hydrogen chloride, Cl | -109.2 | -107.8 |
| COCNC(=O)NCOC(C)=O + water, O -> CC(=O)OCN + COCNC(=O)O | 14.3 | 4.6 |
| COCNC(=O)NCOC(C)=O + chlorine, ClCl -> COCNC(=O)NCOC(=O)CCl + hydrogen chloride, Cl | -92.2 | -88.2 |
| COCNC(=O)NCOC(C)=O + methane, C -> ethane, CC + COCNC(=O)NCOC=O | 43.4 | 42.1 |
| CS(=O)(=O)CNC(=O)NCC#N + water, O -> CS(=O)(=O)CNC(=O)O + N#CCN | 9.0 | 1.7 |
| CS(=O)(=O)CNC(=O)NCC#N + methane, C -> hydrogen cyanide, C#N + CCNC(=O)NCS(C)(=O)=O | 18.6 | 16.3 |
| CS(=O)(=O)CNC(=O)NCC#N + water, O -> CS(=O)(=O)CNC(=O)NCC(N)=O | -94.2 | -44.9 |
| CS(=O)(=O)CNC(=O)NCC#N + water, O -> CS(=O)(=O)CN + N#CCNC(=O)O | 17.2 | 8.2 |
| CS(=O)(=O)CNC(=O)NCC#N + methane, C -> acetonitrile, CC#N + CNC(=O)NCS(C)(=O)=O | -6.1 | -14.1 |
| CS(=O)(=O)CNC(=O)NCC#N + chlorine, ClCl -> CS(=O)(=O)C(Cl)NC(=O)NCC#N + hydrogen chloride, Cl | -101.7 | -99.1 |
| CS(=O)(=O)CNC(=O)NCC#N + chlorine, ClCl -> N#CCNC(=O)NCS(=O)(=O)CCl + hydrogen chloride, Cl | -91.6 | -85.9 |
| CS(=O)(=O)CNC(=O)NCC(=O)O + methanol, CO -> COC(=O)CNC(=O)NCS(C)(=O)=O + water, O | -20.0 | -14.1 |
| CS(=O)(=O)CNC(=O)NCC(=O)O + methane, C -> acetic acid, CC(=O)O + CNC(=O)NCS(C)(=O)=O | 13.4 | -0.6 |
| CS(=O)(=O)CNC(=O)NCC(=O)O + methane, C -> CCNC(=O)NCS(C)(=O)=O + formic acid, O=CO | 35.3 | 26.4 |
| CS(=O)(=O)CNC(=O)NCC(=O)O + chlorine, ClCl -> O=C(O)CNC(=O)NCS(=O)(=O)CCl + hydrogen chloride, Cl | -91.2 | -86.9 |
| CS(=O)(=O)CNC(=O)NCC(=O)O + water, O -> CS(=O)(=O)CN + O=C(O)CNC(=O)O | 17.3 | 7.7 |
| CS(=O)(=O)CNC(=O)NCC(=O)O -> CNC(=O)NCS(C)(=O)=O + carbon dioxide, O=C=O | -24.6 | -72.1 |
| CS(=O)(=O)CNC(=O)NCC(=O)O + water, O -> CS(=O)(=O)CNC(=O)O + glycine, NCC(=O)O | 18.8 | 9.4 |
| CS(=O)(=O)CNC(=O)NCC(=O)O + methylamine, CN -> CNC(=O)CNC(=O)NCS(C)(=O)=O + water, O | -32.6 | -28.1 |
| CS(=O)(=O)CNC(=O)NCC(N)=O + chlorine, ClCl -> CS(=O)(=O)CNC(=O)NC(Cl)C(N)=O + hydrogen chloride, Cl | -120.8 | -119.5 |
| CS(=O)(=O)CNC(=O)NCC(N)=O + methane, C -> CCNC(=O)NCS(C)(=O)=O + formamide, NC=O | 36.6 | 23.9 |
| CS(=O)(=O)CNC(=O)NCC(N)=O + water, O -> CS(=O)(=O)CNC(=O)O + NCC(N)=O | 18.6 | 8.8 |
| CS(=O)(=O)CNC(=O)NCC(N)=O + chlorine, ClCl -> NC(=O)CNC(=O)NCS(=O)(=O)CCl + hydrogen chloride, Cl | -88.2 | -88.8 |
| CS(=O)(=O)CNC(=O)NCC(N)=O + water, O -> CS(=O)(=O)CNC(=O)NCC(=O)O + ammonia, N | 8.3 | 6.8 |
| CS(=O)(=O)CNC(=O)NCC(N)=O + methane, C -> acetamide, CC(N)=O + CNC(=O)NCS(C)(=O)=O | 21.1 | 1.9 |
| CS(=O)(=O)CNC(=O)NCCO -> CS(=O)(=O)CNC(=O)NCC=O + hydrogen, [H][H] | 86.1 | 43.9 |
| CS(=O)(=O)CNC(=O)NCCO + chlorine, ClCl -> O=C(NCCO)NCS(=O)(=O)CCl + hydrogen chloride, Cl | -83.5 | -86.7 |
| CS(=O)(=O)CNC(=O)NCCO + water, O -> CS(=O)(=O)CN + O=C(O)NCCO | 26.9 | 13.2 |
| CS(=O)(=O)CNC(=O)NCCO + water, O -> CS(=O)(=O)CNC(=O)O + ethanolamine, NCCO | 30.4 | 17.3 |
| CS(=O)(=O)CNC(=O)NCCO + methane, C -> CCNC(=O)NCS(C)(=O)=O + methanol, CO | 38.7 | 22.4 |
| CS(=O)(=O)CNC(=O)NCCO + chlorine, ClCl -> CS(=O)(=O)CNC(=O)NCC(O)Cl + hydrogen chloride, Cl | -136.4 | -137.2 |
| CS(=O)(=O)CNC(=O)NCCO -> C=CNC(=O)NCS(C)(=O)=O + water, O | 38.8 | -15.3 |
| CS(=O)(=O)CNC(=O)NCCO + methane, C -> ethanol, CCO + CNC(=O)NCS(C)(=O)=O | 35.1 | 16.0 |
| CS(=O)(=O)CNC(=O)NCCl + chlorine, ClCl -> CS(=O)(=O)CNC(=O)NC(Cl)Cl + hydrogen chloride, Cl | -104.3 | -102.1 |
| CS(=O)(=O)CNC(=O)NCCl + chlorine, ClCl -> CS(=O)(=O)C(Cl)NC(=O)NCCl + hydrogen chloride, Cl | -95.4 | -91.3 |
| CS(=O)(=O)CNC(=O)NCCl + water, O -> CS(=O)(=O)CN + O=C(O)NCCl | 17.7 | 8.8 |
| CS(=O)(=O)CNC(=O)NCCl + water, O -> CS(=O)(=O)CNC(=O)O + NCCl | 5.4 | -2.2 |
| CS(=O)(=O)CNC(=O)NCCl + water, O -> CS(=O)(=O)CNC(=O)NCO + hydrogen chloride, Cl | 3.7 | 6.1 |
| CS(=O)(=O)CNC(=O)NCN + chlorine, ClCl -> CS(=O)(=O)CNC(=O)NC(N)Cl + hydrogen chloride, Cl | -136.5 | -133.3 |
| CS(=O)(=O)CNC(=O)NCN + water, O -> CS(=O)(=O)CN + NCNC(=O)O | 16.4 | 5.7 |
| CS(=O)(=O)CNC(=O)NCN + water, O -> CS(=O)(=O)CNC(=O)O + NCN | 25.0 | 17.4 |
| CS(=O)(=O)CNC(=O)NCN + chlorine, ClCl -> CS(=O)(=O)C(Cl)NC(=O)NCN + hydrogen chloride, Cl | -106.2 | -104.0 |
| CS(=O)(=O)CNC(=O)NCO + water, O -> CS(=O)(=O)CNC(=O)O + NCO | 23.3 | 15.6 |
| CS(=O)(=O)CNC(=O)NCO + water, O -> CS(=O)(=O)CN + O=C(O)NCO | 18.1 | 10.3 |
| CS(=O)(=O)CNC(=O)NCO -> CS(=O)(=O)CNC(=O)NC=O + hydrogen, [H][H] | 41.2 | 6.7 |
| CS(=O)(=O)CNC(=O)NCO + chlorine, ClCl -> CS(=O)(=O)C(Cl)NC(=O)NCO + hydrogen chloride, Cl | -102.4 | -100.1 |
| CS(=O)(=O)CNC(=O)NCO + chlorine, ClCl -> O=C(NCO)NCS(=O)(=O)CCl + hydrogen chloride, Cl | -89.8 | -84.7 |
| CS(=O)(=O)CNC(=O)NCS + chlorine, ClCl -> O=C(NCS)NCS(=O)(=O)CCl + hydrogen chloride, Cl | -89.7 | -87.2 |
| CS(=O)(=O)CNC(=O)NCS + chlorine, ClCl -> CS(=O)(=O)CNC(=O)NC(S)Cl + hydrogen chloride, Cl | -110.2 | -107.5 |
| CS(=O)(=O)CNC(=O)NCS + water, O -> CS(=O)(=O)CNC(=O)O + NCS | 19.6 | 11.3 |
| CS(=O)(=O)CNC(=O)NCS + water, O -> CS(=O)(=O)CN + O=C(O)NCS | 17.6 | 8.9 |
| CS(=O)(=O)CNC(=O)NCS(C)(=O)=O + chlorine, ClCl -> CS(=O)(=O)CNC(=O)NCS(=O)(=O)CCl + hydrogen chloride, Cl | -89.9 | -86.6 |
| CS(=O)(=O)CNC(=O)NCS(C)(=O)=O + water, O -> CS(=O)(=O)CN + CS(=O)(=O)CNC(=O)O | 18.5 | 6.5 |
| CS(=O)(=O)CNC(=O)NCS(C)(=O)=O + chlorine, ClCl -> CS(=O)(=O)CNC(=O)NC(Cl)S(C)(=O)=O + hydrogen chloride, Cl | -106.0 | -104.0 |
| CSCNC(=O)NCC#N + chlorine, ClCl -> CSCNC(=O)NC(Cl)C#N + hydrogen chloride, Cl | -107.7 | -103.6 |
| CSCNC(=O)NCC#N + hydrogen peroxide, OO -> CS(=O)CNC(=O)NCC#N + water, O | -222.7 | -215.1 |
| CSCNC(=O)NCC#N + water, O -> CSCN + N#CCNC(=O)O | 17.9 | 10.3 |
| CSCNC(=O)NCC#N + methane, C -> acetonitrile, CC#N + CNC(=O)NCSC | -2.9 | -10.0 |
| CSCNC(=O)NCC#N + methane, C -> hydrogen cyanide, C#N + CCNC(=O)NCSC | 21.8 | 20.1 |
| CSCNC(=O)NCC#N + water, O -> CSCNC(=O)O + N#CCN | 6.1 | -0.5 |
| CSCNC(=O)NCC#N + chlorine, ClCl -> CSC(Cl)NC(=O)NCC#N + hydrogen chloride, Cl | -116.4 | -114.2 |
| CSCNC(=O)NCC#N + water, O -> CSCNC(=O)NCC(N)=O | -94.9 | -45.2 |